# Isomers (computed, isolated molecules, 298.15 K)

## C10H11NOS (±2 kJ/mol)

isomer	enthalpy above the lowest of these (kJ/mol)
C=CO[C@H](S)/C=C/c1ccncc1	51.4
CC(=O)C/C=C/C=N/c1cccs1	0.0
COc1ccc(/N=C/C=C\S)cc1	14.7
C[S@](=O)/C=C/C=N/c1ccccc1	56.4
C[S@](=O)/N=C/C=C/c1ccccc1	8.9

## C9H14O5 (±3 kJ/mol)

isomer	enthalpy above the lowest of these (kJ/mol)
CCO[C@H]1[C@@H](C=O)OCC[C@H]1C(=O)O	118.3
COC(=O)COC(=O)OCC1CCC1	125.3
COC(=O)[C@H]1C[C@@H](C=O)OC[C@@H]1CO	128.7
COC(=O)[C@H]1CCC[C@H](OC(C)=O)O1	40.7
COC(=O)[C@H]1CCC[C@H](C(=O)OC)O1	84.0
CC(=O)O[C@H]1CCC[C@H](OC(C)=O)O1	0.0
COC(=O)[C@]1(C(C)=O)CO[C@H](OC)C1	123.8

## C5H11NO2 (±0.8 kJ/mol)

isomer	enthalpy above the lowest of these (kJ/mol)
OCC/C=N/CCO	0.0
OCC/C=N\CCO	22.4

## C8H12OS (±0.8 kJ/mol)

isomer	enthalpy above the lowest of these (kJ/mol)
COC/C=C/C=C\C=C/S	8.1
COC/C=C/C=C/C=C\S	0.3
COC/C=C/C=C/C=C/S	0.0
COC/C=C/C=C\C=C\S	6.0

## C14H20N2O2S (±3 kJ/mol)

isomer	enthalpy above the lowest of these (kJ/mol)
O=S(=O)(N[C@H]1CC[C@@H]2CCC[C@H]2C1)c1cccnc1	0.0
c1[nH]nc2c1OCO[C@H]2CCC[C@H]1CS[C@H]2CC[C@@H]12	165.1
CCOc1csc(C(=O)C[C@H]2C[C@H]2NC2CCC2)n1	194.5

## C10H17ClOS (±1 kJ/mol)

isomer	enthalpy above the lowest of these (kJ/mol)
CC(C)(CC=O)[C@H]1CCCS[C@H]1Cl	0.0
CC(C)(CC=O)[C@H]1CCCS[C@@H]1Cl	12.7

## C7H10F3NO (±0.9 kJ/mol)

isomer	enthalpy above the lowest of these (kJ/mol)
C=C(/C=C\N(C)C)OC(F)(F)F	27.4
C=C(/C=C/N(C)C)OC(F)(F)F	0.0

## C9H17FO3S (±3 kJ/mol)

isomer	enthalpy above the lowest of these (kJ/mol)
CC(C)(C)[C@H]1C[C@]1(F)OCS(C)(=O)=O	131.8
CS(=O)(=O)[C@H]1CCC[C@@](F)(CO)CC1	0.0